Geometry and vibrations of NC(=O)n1nnc(SC[C@@]23CCCC[C@@]2(B(O)O)CCC3)n1, C12H20BN5O3S (calculated, gas phase, Å, at the energy minimum)

42
NC(=O)n1nnc(SC[C@@]23CCCC[C@@]2(B(O)O)CCC3)n1 C12H20BN5O3S
N 1.599 -6.241 2.045
C 2.513 -5.256 2.079
O 3.584 -5.260 2.611
N 2.049 -4.086 1.357
N 0.880 -4.044 0.731
N 0.791 -2.862 0.194
C 1.945 -2.212 0.529
S 2.385 -0.597 0.065
C 0.876 -0.047 -0.791
C 0.044 0.971 0.023
C 0.897 2.200 0.329
C 1.287 2.926 -0.966
C 0.088 3.230 -1.870
C -0.797 2.004 -2.131
C -1.215 1.399 -0.786
B -2.164 2.464 -0.056
O -2.020 2.860 1.240
O -3.238 3.001 -0.718
C -2.033 0.090 -0.812
C -1.798 -0.523 0.593
C -0.580 0.221 1.203
N 2.753 -2.963 1.264
H 1.831 -7.102 2.500
H 0.734 -6.125 1.550
H 0.309 -0.945 -1.022
H 1.236 0.368 -1.726
H 0.327 2.871 0.971
H 1.796 1.920 0.883
H 2.014 2.330 -1.522
H 1.795 3.859 -0.719
H 0.437 3.652 -2.814
H -0.525 4.004 -1.395
H -1.663 2.302 -2.730
H -0.268 1.268 -2.739
H -2.724 3.465 1.488
H -3.325 2.695 -1.620
H -3.094 0.252 -1.014
H -1.666 -0.573 -1.597
H -1.608 -1.592 0.518
H -2.677 -0.393 1.223
H -0.901 0.931 1.961
H 0.127 -0.463 1.673

Frequencies (harmonic, cm-1): 14, 28, 36, 39, 61, 102, 112, 120, 120, 139, 147, 201, 226, 248, 251, 280, 284, 295, 334, 340, 357, 371, 395, 427, 433, 477, 504, 514, 526, 531, 540, 561, 567, 606, 624, 671, 675, 695, 714, 739, 757, 758, 764, 803, 831, 850, 864, 874, 891, 911, 949, 958, 986, 1004, 1014, 1020, 1040, 1064, 1069, 1078, 1091, 1106, 1112, 1119, 1136, 1145, 1194, 1209, 1218, 1222, 1239, 1246, 1258, 1277, 1285, 1290, 1292, 1298, 1322, 1333, 1342, 1346, 1358, 1372, 1376, 1383, 1385, 1405, 1412, 1452, 1468, 1496, 1497, 1508, 1512, 1518, 1520, 1529, 1612, 1865, 3007, 3018, 3030, 3036, 3046, 3057, 3061, 3071, 3072, 3075, 3076, 3104, 3109, 3110, 3132, 3164, 3609, 3754, 3834, 3887
Zero-point energy: 902 kJ/mol
Entropy at 298.15 K (vibrations below 60 cm^-1 counted as 60): 623.4 J/(mol K)
Rotational constants (GHz): 0.654, 0.127, 0.117